# Bond strengths of CC(C)C1C2C=CC21, computed (gas phase, 298.15 K, ±1.9 kJ/mol)

bond  radicals formed                             bond dissociation enthalpy (kJ/mol)
C-C   methyl radical ([CH3]) + C[CH]C1C2C=CC12    361
C-H   C[C](C)C1C2C=CC21 + hydrogen atom ([H])     398
C-C   isopropyl radical (C[CH]C) + [CH]1C2C=CC12  399
C-H   [CH2]C(C)C1C2C=CC21 + hydrogen atom ([H])   426
C-H   CC(C)[C]1C2C=CC12 + hydrogen atom ([H])     438
C-H   CC(C)C1C2[C]=CC21 + hydrogen atom ([H])     459
C-H   CC(C)C1[C]2C=CC21 + hydrogen atom ([H])     468